## Enthalpies of isomers of C11H9ClFNO2 (computed, gas phase, 298.15 K, ±1.1 kJ/mol)

isomer	relative enthalpy (kJ/mol)
O=C1NC(=O)[C@H](c2ccc(F)cc2)[C@@H]1CCl	6.8
O=C1NC(=O)[C@H](c2ccc(F)cc2)[C@H]1CCl	0.0